## Conformers of C(C[C@H]1CC[C@H]2NCS[C@H]2N1)Oc1nn[nH]n1, computed (isolated molecules, atoms numbered as in the SMILES, hydrogens last, from a machine-learned potential, ±0.004 eV)

conformer,shape,relative energy (eV)
1,O12-C1-C2-C3 64°; C1-C2-C3-C4 157°; C2-C1-O12-C13 -97°; C1-O12-C13-N14 -5°; C2 on C3 equatorial; N7 on C6 axial; S9 on C10 equatorial,0.000
2,O12-C1-C2-C3 -173°; C1-C2-C3-C4 -63°; C2-C1-O12-C13 79°; C1-O12-C13-N14 1°; C2 on C3 equatorial; N7 on C6 axial; S9 on C10 equatorial,0.012
3,O12-C1-C2-C3 -64°; C1-C2-C3-C4 173°; C2-C1-O12-C13 176°; C1-O12-C13-N14 -177°; C2 on C3 equatorial; N7 on C6 axial; S9 on C10 equatorial,0.013
4,O12-C1-C2-C3 -63°; C1-C2-C3-C4 172°; C2-C1-O12-C13 -80°; C1-O12-C13-N14 -1°; C2 on C3 equatorial; N7 on C6 axial; S9 on C10 equatorial,0.020